# Bond lengths and angles (calculated, gas phase, atoms numbered as in the SMILES, hydrogens last)

## c1cc(COCO[C@@H]2NCCS2)ccn1

bond: length (Å)
C1:C2: 1.390
C2:C3: 1.390
C3-C4: 1.507
C4-O5: 1.420
O5-C6: 1.399
C6-O7: 1.401
O7-C8: 1.424
C8-N9: 1.430
N9-C10: 1.461
C10-C11: 1.516
C11-S12: 1.819
C3:C13: 1.392
C13:C14: 1.389
C14:N15: 1.336
N15:C1: 1.334
S12-C8: 1.828
C1-H16: 1.082
C2-H17: 1.082
C4-H18: 1.091
C4-H19: 1.089
C6-H20: 1.092
C6-H21: 1.091
C8-H22: 1.091
N9-H23: 1.012
C10-H24: 1.095
C10-H25: 1.089
C11-H26: 1.087
C11-H27: 1.087
C13-H28: 1.081
C14-H29: 1.082

angle: value (degrees)
C2-C1-N15: 123.8
C1-C2-C3: 119.2
C2-C3-C4: 121.0
C2-C3-C13: 117.5
C4-C3-C13: 121.4
C3-C4-O5: 112.5
C4-O5-C6: 112.9
O5-C6-O7: 113.2
C6-O7-C8: 113.6
O7-C8-N9: 110.5
O7-C8-S12: 112.7
N9-C8-S12: 105.0
C8-N9-C10: 109.7
N9-C10-C11: 104.0

## OOC/C=C/S

bond: length (Å)
O1-O2: 1.445
O2-C3: 1.426
C3-C4: 1.493
C4=C5: 1.335
C5-S6: 1.748
O1-H7: 0.965
C3-H8: 1.091
C3-H9: 1.090
C4-H10: 1.084
C5-H11: 1.084
S6-H12: 1.338

angle: value (degrees)
O1-O2-C3: 106.6
O2-C3-C4: 112.2
C3-C4-C5: 122.1
C4-C5-S6: 127.6

## COC(=O)[C@@H]1C[C@]1(F)C(C)(C)CC(=O)[C@@H]1SCCC[C@H](P(C)C)S1

bond: length (Å)
C1-O2: 1.433
O2-C3: 1.343
C3=O4: 1.204
C3-C5: 1.487
C5-C6: 1.511
C6-C7: 1.486
C7-F8: 1.390
C7-C9: 1.518
C9-C10: 1.527
C9-C11: 1.530
C9-C12: 1.549
C12-C13: 1.515
C13=O14: 1.209
C13-C15: 1.524
C15-S16: 1.798
S16-C17: 1.813
C17-C18: 1.534
C18-C19: 1.529
C19-C20: 1.531
C20-P21: 1.858
P21-C22: 1.835
P21-C23: 1.840
C20-S24: 1.819
C7-C5: 1.507
S24-C15: 1.824
C1-H25: 1.087
C1-H26: 1.084
C1-H27: 1.087
C5-H28: 1.080
C6-H29: 1.079
C6-H30: 1.080
C10-H31: 1.087
C10-H32: 1.087
C10-H33: 1.090
C11-H34: 1.090
C11-H35: 1.090
C11-H36: 1.089
C12-H37: 1.089
C12-H38: 1.090
C15-H39: 1.091
C17-H40: 1.093
C17-H41: 1.089
C18-H42: 1.092
C18-H43: 1.089
C19-H44: 1.094
C19-H45: 1.094
C20-H46: 1.094
C22-H47: 1.092
C22-H48: 1.088
C22-H49: 1.090
C23-H50: 1.088
C23-H51: 1.090
C23-H52: 1.092

angle: value (degrees)
C1-O2-C3: 114.3
O2-C3-O4: 123.6
O2-C3-C5: 110.5
O4-C3-C5: 125.9
C3-C5-C6: 119.5
C3-C5-C7: 124.2
C6-C5-C7: 59.0
C5-C6-C7: 60.4
C6-C7-F8: 112.7
C6-C7-C9: 127.5
C6-C7-C5: 60.6
F8-C7-C9: 109.6
F8-C7-C5: 109.9
C9-C7-C5: 128.6

## CP(C)c1cccc(/C=C\c2ccc(N)cc2)c1

bond: length (Å)
C1-P2: 1.839
P2-C3: 1.839
P2-C4: 1.834
C4:C5: 1.397
C5:C6: 1.392
C6:C7: 1.389
C7:C8: 1.398
C8-C9: 1.474
C9=C10: 1.343
C10-C11: 1.473
C11:C12: 1.398
C12:C13: 1.385
C13:C14: 1.397
C14-N15: 1.396
C14:C16: 1.395
C16:C17: 1.389
C8:C18: 1.396
C18:C4: 1.394
C17:C11: 1.396
C1-H19: 1.089
C1-H20: 1.091
C1-H21: 1.090
C3-H22: 1.091
C3-H23: 1.090
C3-H24: 1.089
C5-H25: 1.082
C6-H26: 1.081
C7-H27: 1.082
C9-H28: 1.084
C10-H29: 1.085
C12-H30: 1.082
C13-H31: 1.083
N15-H32: 1.006
N15-H33: 1.006
C16-H34: 1.083
C17-H35: 1.083
C18-H36: 1.082

angle: value (degrees)
C1-P2-C3: 98.8
C1-P2-C4: 100.5
C3-P2-C4: 100.2
P2-C4-C5: 118.6
P2-C4-C18: 122.7
C5-C4-C18: 118.7
C4-C5-C6: 120.4
C5-C6-C7: 120.1
C6-C7-C8: 120.6
C7-C8-C9: 120.1
C7-C8-C18: 118.5
C9-C8-C18: 121.3
C8-C9-C10: 126.9
C9-C10-C11: 126.8